Dissociation curves (computed, isolated molecules, molecules kept rigid in the shapes that they have in contact, zero with the same shapes far apart, machine-learned potential, ±0.4 kJ/mol):

Cl/C=C/C=C/Br and F, Br···H:

| distance (Å) | interaction energy (kJ/mol) |
| --- | --- |
| 2.03 | -5.8 |
| 2.23 | -15.4 |
| 2.43 | -17.5 |
| 2.63 | -16.4 |
| 2.83 | -14.1 |
| 3.13 | -10.4 |
| 3.43 | -7.3 |
| 3.93 | -3.8 |
| 4.43 | -2.0 |
| 5.43 | -0.4 |
| 6.43 | 0.1 |
| 8.43 | 0.2 |

CO[SiH2]C[SiH3] and N#Cc1ccccc1, Si···C:

| distance (Å) | interaction energy (kJ/mol) |
| --- | --- |
| 3.29 | -12.1 |
| 3.49 | -23.3 |
| 3.69 | -25.9 |
| 3.89 | -24.4 |
| 4.09 | -21.3 |
| 4.39 | -16.3 |
| 4.69 | -12.0 |
| 5.19 | -7.2 |
| 5.69 | -4.4 |
| 6.69 | -1.9 |
| 7.69 | -0.9 |
| 9.69 | -0.3 |